Dissociation curves, computed (isolated molecules, molecules kept rigid in the shapes that they have in contact, zero with the same shapes far apart, ±0.004 eV):

CC(Cl)=C=O and N, C···N

distance (Å): interaction energy (eV)
- 2.76: -0.108
- 2.96: -0.161
- 3.16: -0.173
- 3.36: -0.166
- 3.56: -0.149
- 3.86: -0.121
- 4.16: -0.095
- 4.66: -0.063
- 5.16: -0.042
- 6.16: -0.020
- 7.16: -0.011
- 9.16: -0.004

C=CCC=N and CC, C···C

- 3.39: -0.021
- 3.59: -0.061
- 3.79: -0.070
- 3.99: -0.065
- 4.19: -0.056
- 4.49: -0.041
- 4.79: -0.030
- 5.29: -0.017
- 5.79: -0.010
- 6.79: -0.004
- 7.79: -0.002
- 9.79: 0.000

COCOC[SiH3] and c1ccoc1, Si···O

- 2.85: -0.129
- 3.05: -0.195
- 3.25: -0.212
- 3.45: -0.202
- 3.65: -0.180
- 3.95: -0.141
- 4.25: -0.105
- 4.75: -0.060
- 5.25: -0.033
- 6.25: -0.009
- 7.25: -0.002
- 9.25: 0.000

F and Oc1ccccc1, H···O

- 1.33: -0.026
- 1.53: -0.293
- 1.73: -0.346
- 1.93: -0.320
- 2.13: -0.271
- 2.43: -0.197
- 2.73: -0.140
- 3.23: -0.081
- 3.73: -0.049
- 4.73: -0.021
- 5.73: -0.010
- 7.73: -0.004

CNC and Clc1ccccc1, N···Cl

- 3.18: -0.110
- 3.38: -0.164
- 3.58: -0.177
- 3.78: -0.169
- 3.98: -0.153
- 4.28: -0.122
- 4.58: -0.094
- 5.08: -0.059
- 5.58: -0.037
- 6.58: -0.016
- 7.58: -0.008
- 9.58: -0.003

N#C/C=C/CCl and C#C, C···C

- 3.13: -0.076
- 3.33: -0.134
- 3.53: -0.147
- 3.73: -0.140
- 3.93: -0.124
- 4.23: -0.097
- 4.53: -0.075
- 5.03: -0.047
- 5.53: -0.031
- 6.53: -0.014
- 7.53: -0.008
- 9.53: -0.003